A distorted molecule, calculated positions (Å), relaxed positions (Å), forces (eV/Å, ±0.009) and work on the way back, half of force times distance (eV). Atoms in the order of the SMILES, hydrogens last

C=C(C)c1cccc(CCl)c1

| atom | x (Å) | y (Å) | z (Å) | x0 (Å) | y0 (Å) | z0 (Å) | Fx (eV/Å) | Fy (eV/Å) | Fz (eV/Å) | work (eV) |
| --- | --- | --- | --- | --- | --- | --- | --- | --- | --- | --- |
| C1 | 0.330 | -2.905 | -0.972 | 0.330 | -2.905 | -0.972 | 0.021 | -0.014 | 0.016 | 0.000 |
| C2 | -0.100 | -1.643 | -1.101 | -0.100 | -1.643 | -1.101 | -0.001 | 0.005 | -0.018 | 0.000 |
| C3 | -1.013 | -1.253 | -2.230 | -1.013 | -1.253 | -2.230 | 0.026 | -0.008 | 0.013 | 0.000 |
| C4 | 0.288 | -0.590 | -0.135 | 0.288 | -0.590 | -0.135 | -0.031 | -0.086 | -0.036 | 0.000 |
| C5 | 1.493 | -0.661 | 0.574 | 1.493 | -0.661 | 0.574 | -0.008 | 0.011 | -0.002 | 0.000 |
| C6 | 1.838 | 0.319 | 1.493 | 1.838 | 0.319 | 1.493 | -0.042 | 0.006 | 0.009 | 0.000 |
| C7 | 0.991 | 1.399 | 1.718 | 0.991 | 1.399 | 1.718 | -0.074 | 0.140 | 0.037 | 0.000 |
| C8 | -0.203 | 1.499 | 1.012 | -0.203 | 1.499 | 1.012 | 0.195 | -0.962 | -0.817 | 0.000 |
| C9 | -1.132 | 2.615 | 1.131 | -1.116 | 2.661 | 1.228 | 1.190 | 2.587 | 3.970 | 0.262 |
| Cl10 | -0.831 | 3.951 | 0.006 | -0.831 | 3.951 | 0.006 | 0.011 | 0.109 | -0.524 | 0.000 |
| C11 | -0.541 | 0.510 | 0.090 | -0.541 | 0.510 | 0.090 | 0.229 | -0.277 | -0.038 | 0.000 |
| H12 | 0.949 | -3.216 | -0.143 | 0.949 | -3.216 | -0.143 | -0.013 | 0.000 | -0.014 | 0.000 |
| H13 | 0.051 | -3.660 | -1.694 | 0.051 | -3.660 | -1.694 | 0.000 | 0.000 | 0.001 | 0.000 |
| H14 | -1.110 | -2.072 | -2.939 | -1.110 | -2.072 | -2.939 | -0.004 | 0.008 | -0.001 | 0.000 |
| H15 | -0.637 | -0.374 | -2.753 | -0.637 | -0.374 | -2.753 | 0.001 | -0.006 | -0.002 | 0.000 |
| H16 | -2.010 | -1.009 | -1.864 | -2.010 | -1.009 | -1.864 | -0.016 | 0.003 | 0.003 | 0.000 |
| H17 | 2.172 | -1.480 | 0.388 | 2.172 | -1.480 | 0.388 | 0.007 | -0.008 | -0.003 | 0.000 |
| H18 | 2.774 | 0.247 | 2.029 | 2.774 | 0.247 | 2.029 | -0.013 | 0.010 | -0.004 | 0.000 |
| H19 | 1.262 | 2.168 | 2.429 | 1.262 | 2.168 | 2.429 | -0.004 | 0.024 | 0.005 | 0.000 |
| H20 | -2.159 | 2.380 | 1.126 | -2.159 | 2.380 | 1.126 | -1.079 | -0.494 | -0.468 | 0.000 |
| H21 | -0.956 | 3.123 | 2.197 | -0.956 | 3.123 | 2.197 | -0.414 | -1.053 | -2.128 | 0.000 |
| H22 | -1.471 | 0.606 | -0.455 | -1.471 | 0.606 | -0.455 | 0.018 | 0.004 | 0.003 | 0.000 |

Sum of the work: 0.262 eV. Energy above the relaxed shape: 0.282 eV